Enthalpies of isomers (calculated, isolated molecules, 298.15 K)

C12H17NO (±0.2 kcal/mol):

isomer,relative enthalpy (kcal/mol)
CC(C)(C)[C@@H]1N[C@H]1Oc1ccccc1,0.0
CC(C)(C)[C@@H]1N[C@@H]1Oc1ccccc1,2.2

C9H10O2S (±0.2 kcal/mol):

isomer,relative enthalpy (kcal/mol)
C[S@@](=O)/C=C/c1cccc(O)c1,0.0
C[S@@](=O)/C=C\c1cccc(O)c1,3.1

C11H16O4 (±0.7 kcal/mol):

isomer,relative enthalpy (kcal/mol)
C=C[C@@H](CC(=O)O)C[C@@H](C=C)OC(C)=O,0.0
C=C[C@@H](CC(=O)O)OC(=O)CC1CCC1,6.0
COC[C@@H](O)[C@@H](O)c1ccc(OC)cc1,19.5

C15H20N2O3Si (±0.9 kcal/mol):

isomer,relative enthalpy (kcal/mol)
CNc1nc([Si](C)(C)COC)cc2cc(C(=O)O)ccc12,0.0
C[Si](C)(C)c1ccccc1OC(=O)CNCc1cnoc1,39.2

C15H25NO2S (±0.8 kcal/mol):

isomer,relative enthalpy (kcal/mol)
CC[C@@H]1CCC[C@@H]2SC[C@H]3CNC[C@@H]3[C@@]12C(=O)OC,0.0
C#C[C@@H]1C[C@@H](OC)[C@H](OCN2CC2)[C@H]1SCC(C)C,94.6

C9H12FN3O (±0.2 kcal/mol):

isomer,relative enthalpy (kcal/mol)
O[C@@H](c1cccnn1)[C@@H]1CN[C@@H](F)C1,0.0
O[C@@H](c1cccnn1)[C@H]1CN[C@H](F)C1,0.4
O[C@@H](c1cccnn1)[C@H]1CN[C@@H](F)C1,0.8
O[C@@H](c1cccnn1)[C@@H]1CN[C@H](F)C1,1.2

C12H22N5OP (±0.3 kcal/mol):

isomer,relative enthalpy (kcal/mol)
CP(C)n1cc(/C=N/[C@@H]2COC[C@H]2CN)nc1CN,0.0
CP(C)n1cc(/C=N/[C@@H]2COC[C@@H]2CN)nc1CN,0.2
CP(C)n1cc(/C=N\[C@@H]2COC[C@H]2CN)nc1CN,3.7
CP(C)n1cc(/C=N\[C@@H]2COC[C@@H]2CN)nc1CN,4.4

C7H9FO5 (±0.6 kcal/mol):

isomer,relative enthalpy (kcal/mol)
O=C(O)CCC(=O)OC(=O)CCF,0.0
CC(=O)OCC(=O)OC(=O)CCF,11.4
O=C(O)[C@@H](F)[C@@]1(C(=O)CCO)CO1,47.8